Conformers of CN(c1ccncc1)[C@@H]1N[C@@H]([Si](C)(C)C)C[C@@H]2CCCC[C@H]21 (calculated, gas phase, atoms numbered as in the SMILES, hydrogens last, machine-learned potential, ±0.1 kcal/mol):

| conformer | shape | ΔE (kcal/mol) |
| --- | --- | --- |
| 1 | C1-N2-C3-C4 176°; C1-N2-C9-N10 44°; N10-C11-Si12-C13 53° | 0.00 |
| 2 | C1-N2-C3-C4 5°; C1-N2-C9-N10 73°; N10-C11-Si12-C13 -59° | 0.81 |
| 3 | C1-N2-C3-C4 173°; C1-N2-C9-N10 51°; N10-C11-Si12-C13 -63° | 0.86 |
| 4 | C1-N2-C3-C4 -162°; C1-N2-C9-N10 81°; N10-C11-Si12-C13 -180° | 1.06 |
| 5 | C1-N2-C3-C4 -1°; C1-N2-C9-N10 -124°; N10-C11-Si12-C13 -173° | 2.08 |